## Computed reaction thermochemistry (gas phase, 298.15 K, machine-learned potential, ±3 kJ/mol)

reaction	heat of reaction (kJ/mol)
COC(O)(CN(C)C)C(=O)O + ClCl -> CN(C)CC(O)(OCCl)C(=O)O + Cl	-116.9
COC(O)(CN(C)C)C(C)=O + NO -> COC(O)(CN(C)C)C(C)=NO + O	-39.3
COC(O)(CN)C(N)=O + C -> CC(N)=O + COC(O)CN	32.6